Computed bond lengths and angles of COP(=O)(OC)OCC(=O)NCCl (isolated molecules, atoms numbered as in the SMILES, hydrogens last)

bond,length (Å)
C1-O2,1.439
O2-P3,1.579
P3=O4,1.452
P3-O5,1.568
O5-C6,1.437
P3-O7,1.580
O7-C8,1.429
C8-C9,1.516
C9=O10,1.213
C9-N11,1.362
N11-C12,1.415
C12-Cl13,1.807

angle,value (degrees)
C1-O2-P3,118.6
O2-P3-O4,115.4
O2-P3-O5,101.6
O2-P3-O7,106.1
O4-P3-O5,118.3
O4-P3-O7,112.1
O5-P3-O7,101.8
P3-O5-C6,118.2
P3-O7-C8,121.3
O7-C8-C9,111.0
C8-C9-O10,120.4
C8-C9-N11,115.4
O10-C9-N11,124.2
C9-N11-C12,120.8